Geometry, calculated (gas phase, Å, at the energy minimum):

11
CH3BN4O2
C -1.641 -1.006 -1.132
H -2.611 -1.345 -1.444
N -1.444 -0.225 -0.089
B 0.714 0.696 0.846
O 0.082 1.340 1.838
O 2.048 0.708 0.658
N -0.489 -1.337 -1.770
H 2.312 0.185 -0.105
N -0.119 -0.083 -0.103
H 0.689 1.812 2.411
N 0.459 -0.747 -1.109

Structure: OB(O)n1ncnn1

21
C5H12N2O2
H -2.087 -0.598 -2.298
H 1.822 -1.361 1.411
H -0.441 -0.379 1.904
H 2.005 -0.242 -2.392
H -1.064 1.833 1.013
C 0.439 -0.080 -1.392
H -1.919 0.513 -0.433
C -0.014 1.564 1.123
H 2.334 0.192 0.759
C 1.646 -0.286 1.455
H 0.335 1.990 2.063
C -0.280 -0.622 -0.168
O 1.640 -0.651 -1.596
H -0.068 -1.689 -0.108
C 0.196 0.054 1.130
H 1.890 0.058 2.459
H -3.112 -1.441 -1.332
N -2.145 -1.191 -1.477
N -1.714 -0.473 -0.314
O -0.007 0.770 -2.122
H 0.544 2.039 0.314

Structure: CC(C)[C@@H](NN)C(=O)O